Isomers of C10H11N3S (calculated, gas phase, 298.15 K, ±0.6 kcal/mol):

isomer: relative enthalpy (kcal/mol)
CCNC(=S)Nc1ccc(C#N)cc1: 0.0
Cc1ccc(NC(=S)NCC#N)cc1: 3.1
N#CCNC(=S)NCc1ccccc1: 6.0
CC#CNC(=S)Nc1ccc(N)cc1: 35.8
C#CCNC(=S)Nc1ccc(N)cc1: 35.9